Computed bond dissociation enthalpies (isolated molecules, 298.15 K, some bonds left out, ±0.5 kcal/mol)

**O=C(O)c1ccccc1O**

| bond | radicals formed | bond dissociation enthalpy (kcal/mol) |
| --- | --- | --- |
| C-O | O=C(O)c1[c]cccc1 + [OH] | 118.4 |
| C-H | O=C(O)c1ccc[c]c1O + [H] | 115.3 |
| C-H | O=C(O)c1c[c]ccc1O + [H] | 114.1 |
| C-H | O=C(O)c1[c]cccc1O + [H] | 113.5 |
| C-C | O=[C]O + Oc1[c]cccc1 | 113.2 |
| O-H | [O]C(=O)c1ccccc1O + [H] | 112.8 |
| C-H | O=C(O)c1cc[c]cc1O + [H] | 112.5 |
| C-O | O=[C]c1ccccc1O + [OH] | 111.0 |
| O-H | [O]c1ccccc1C(=O)O + [H] | 93.0 |

**O=C(O)c1ccccc1[N+](=O)[O-]**

| bond | radicals formed | bond dissociation enthalpy (kcal/mol) |
| --- | --- | --- |
| C-H | O=C(O)c1ccc[c]c1[N+](=O)[O-] + [H] | 115.8 |
| C-H | O=C(O)c1[c]cccc1[N+](=O)[O-] + [H] | 114.9 |
| C-H | O=C(O)c1c[c]ccc1[N+](=O)[O-] + [H] | 113.8 |
| C-H | O=C(O)c1cc[c]cc1[N+](=O)[O-] + [H] | 113.8 |
| O-H | [O]C(=O)c1ccccc1[N+](=O)[O-] + [H] | 110.6 |
| C-C | O=[C]O + O=[N+]([O-])c1[c]cccc1 | 101.7 |
| C-N | O=C(O)c1[c]cccc1 + O=[N+][O-] | 66.7 |

**O=Cc1ccccc1-c1ccccc1**

| bond | radicals formed | bond dissociation enthalpy (kcal/mol) |
| --- | --- | --- |
| C-C | O=Cc1[c]cccc1 + [c]1ccccc1 | 116.5 |
| C-H | O=Cc1[c]cccc1-c1ccccc1 + [H] | 114.7 |
| C-H | O=Cc1ccc[c]c1-c1ccccc1 + [H] | 113.2 |
| C-H | O=Cc1ccccc1-c1[c]cccc1 + [H] | 113.1 |
| C-H | O=Cc1ccccc1-c1cc[c]cc1 + [H] | 113.1 |
| C-H | O=Cc1c[c]ccc1-c1ccccc1 + [H] | 113.0 |
| C-H | O=Cc1ccccc1-c1c[c]ccc1 + [H] | 112.7 |
| C-H | O=Cc1cc[c]cc1-c1ccccc1 + [H] | 112.7 |
| C-C | [CH]=O + [c]1ccccc1-c1ccccc1 | 96.9 |
| C-H | O=[C]c1ccccc1-c1ccccc1 + [H] | 90.2 |

**O=Cc1ccccc1C(=O)O**

| bond | radicals formed | bond dissociation enthalpy (kcal/mol) |
| --- | --- | --- |
| C-H | O=Cc1[c]cccc1C(=O)O + [H] | 114.2 |
| C-H | O=Cc1ccc[c]c1C(=O)O + [H] | 113.8 |
| C-H | O=Cc1cc[c]cc1C(=O)O + [H] | 113.2 |
| C-H | O=Cc1c[c]ccc1C(=O)O + [H] | 113.0 |
| O-H | [O]C(=O)c1ccccc1C=O + [H] | 109.1 |
| C-O | O=[C]c1ccccc1C=O + [OH] | 107.5 |
| C-C | O=Cc1[c]cccc1 + O=[C]O | 102.8 |
| C-C | [CH]=O + O=C(O)c1[c]cccc1 | 95.5 |
| C-H | O=[C]c1ccccc1C(=O)O + [H] | 89.7 |

**O=Cc1ccccc1C(F)(F)F**

| bond | radicals formed | bond dissociation enthalpy (kcal/mol) |
| --- | --- | --- |
| C-F | O=Cc1ccccc1[C](F)F + [F] | 119.2 |
| C-H | O=Cc1[c]cccc1C(F)(F)F + [H] | 115.4 |
| C-H | O=Cc1ccc[c]c1C(F)(F)F + [H] | 114.2 |
| C-H | O=Cc1cc[c]cc1C(F)(F)F + [H] | 113.5 |
| C-H | O=Cc1c[c]ccc1C(F)(F)F + [H] | 113.3 |
| C-C | O=Cc1[c]cccc1 + F[C](F)F | 107.5 |
| C-C | [CH]=O + FC(F)(F)c1[c]cccc1 | 96.7 |
| C-H | O=[C]c1ccccc1C(F)(F)F + [H] | 91.3 |

**O=Cc1ccccc1C1CC1**

| bond | radicals formed | bond dissociation enthalpy (kcal/mol) |
| --- | --- | --- |
| C-H | O=Cc1[c]cccc1C1CC1 + [H] | 113.2 |
| C-H | O=Cc1c[c]ccc1C1CC1 + [H] | 113.0 |
| C-H | O=Cc1ccc[c]c1C1CC1 + [H] | 112.6 |
| C-H | O=Cc1cc[c]cc1C1CC1 + [H] | 112.5 |
| C-C | O=Cc1[c]cccc1 + [CH]1CC1 | 111.2 |
| C-H | O=Cc1ccccc1C1[CH]C1 + [H] | 108.2 |
| C-C | [CH]=O + [c]1ccccc1C1CC1 | 96.5 |
| C-H | O=Cc1ccccc1[C]1CC1 + [H] | 96.4 |
| C-H | O=[C]c1ccccc1C1CC1 + [H] | 90.1 |